Calculated bond strengths (gas phase, 298.15 K, from a machine-learned potential, ±0.5 kcal/mol):

N#CCC(O)S

| bond | radicals formed | bond dissociation enthalpy (kcal/mol) |
| --- | --- | --- |
| C-C | [C]#N + [CH2]C(O)S | 119.4 |
| C-C | [CH2]C#N + O[CH]S | 76.8 |
| C-O | N#CC[CH]S + [OH] | 91.1 |
| C-S | N#CC[CH]O + [SH] | 72.6 |
| C-H | N#C[CH]C(O)S + [H] | 94.2 |
| C-H | N#CC[C](O)S + [H] | 92.7 |
| O-H | N#CCC([O])S + [H] | 105.0 |
| S-H | N#CCC(O)[S] + [H] | 89.2 |

CPc1cccs1

| bond | radicals formed | bond dissociation enthalpy (kcal/mol) |
| --- | --- | --- |
| C-P | [CH3] + [PH]c1cccs1 | 67.6 |
| C-P | C[PH] + [c]1cccs1 | 91.8 |
| C-H | [CH2]Pc1cccs1 + [H] | 97.8 |
| P-H | C[P]c1cccs1 + [H] | 75.3 |
| C-H | CPc1[c]ccs1 + [H] | 115.4 |
| C-H | CPc1c[c]cs1 + [H] | 115.4 |
| C-H | CPc1cc[c]s1 + [H] | 116.7 |

Fc1nnnn1C(F)F

| bond | radicals formed | bond dissociation enthalpy (kcal/mol) |
| --- | --- | --- |
| C-F | [F] + FC(F)n1[c]nnn1 | 128.5 |
| C-N | FC1=NN=N[N]1 + F[CH]F | 93.1 |
| C-F | F[CH]n1nnnc1F + [F] | 118.5 |
| C-H | F[C](F)n1nnnc1F + [H] | 106.8 |

C=CC=C(C=O)C1CO1

| bond | radicals formed | bond dissociation enthalpy (kcal/mol) |
| --- | --- | --- |
| C-C | [CH]=C + [CH]=C(C=O)C1CO1 | 117.6 |
| C-C | C=CC=[C]C1CO1 + [CH]=O | 96.2 |
| C-C | C=CC=[C]C=O + [CH]1CO1 | 109.2 |
| C-H | [CH]=CC=C(C=O)C1CO1 + [H] | 112.6 |
| C-H | C=[C]C=C(C=O)C1CO1 + [H] | 96.6 |
| C-H | C=C[C]=C(C=O)C1CO1 + [H] | 102.9 |
| C-H | C=CC=C([C]=O)C1CO1 + [H] | 90.1 |
| C-H | C=CC=C(C=O)[C]1CO1 + [H] | 87.3 |
| C-H | C=CC=C(C=O)C1[CH]O1 + [H] | 104.4 |

[N-]=[N+]=CC(=O)CCN

| bond | radicals formed | bond dissociation enthalpy (kcal/mol) |
| --- | --- | --- |
| C-C | [CH]=[N+]=[N-] + NCC[C]=O | 88.6 |
| C-C | [N-]=[N+]=C[C]=O + [CH2]CN | 84.5 |
| C-C | [CH2]C(=O)C=[N+]=[N-] + [CH2]N | 77.9 |
| C-N | [CH2]CC(=O)C=[N+]=[N-] + [NH2] | 86.1 |
| C-H | [N-]=[N+]=[C]C(=O)CCN + [H] | 104.5 |
| C-H | [N-]=[N+]=CC(=O)[CH]CN + [H] | 94.3 |
| C-H | [N-]=[N+]=CC(=O)C[CH]N + [H] | 92.2 |
| N-H | [N-]=[N+]=CC(=O)CC[NH] + [H] | 101.4 |

FCN1CCCC(S)C1

| bond | radicals formed | bond dissociation enthalpy (kcal/mol) |
| --- | --- | --- |
| C-F | [F] + [CH2]N1CCCC(S)C1 | 111.2 |
| C-N | [CH2]F + SC1CCC[N]C1 | 90.0 |
| C-S | FCN1C[CH]CCC1 + [SH] | 76.3 |
| C-H | F[CH]N1CCCC(S)C1 + [H] | 98.7 |
| C-H | FCN1[CH]CCC(S)C1 + [H] | 94.0 |
| C-H | FCN1C[CH]CC(S)C1 + [H] | 100.5 |
| C-H | FCN1CC[CH]C(S)C1 + [H] | 100.5 |
| C-H | FCN1CCC[C](S)C1 + [H] | 95.0 |
| S-H | FCN1CCCC([S])C1 + [H] | 87.9 |
| C-H | FCN1[CH]C(S)CCC1 + [H] | 92.8 |

CN(C)C(C)(C)CC#N

| bond | radicals formed | bond dissociation enthalpy (kcal/mol) |
| --- | --- | --- |
| C-N | [CH3] + C[N]C(C)(C)CC#N | 75.5 |
| C-N | C[N]C + C[C](C)CC#N | 75.3 |
| C-C | C[C](CC#N)N(C)C + [CH3] | 81.8 |
| C-C | C[C](C)N(C)C + [CH2]C#N | 74.6 |
| C-C | [CH2]C(C)(C)N(C)C + [C]#N | 121.6 |
| C-H | [CH2]N(C)C(C)(C)CC#N + [H] | 91.0 |
| C-H | [CH2]C(C)(CC#N)N(C)C + [H] | 101.6 |
| C-H | CN(C)C(C)(C)[CH]C#N + [H] | 92.5 |

CNC(=O)NCC=O

| bond | radicals formed | bond dissociation enthalpy (kcal/mol) |
| --- | --- | --- |
| C-N | [CH3] + [NH]C(=O)NCC=O | 90.1 |
| C-N | C[NH] + O=[C]NCC=O | 94.7 |
| C-N | CN[C]=O + [NH]CC=O | 94.8 |
| C-N | CNC([NH])=O + [CH2]C=O | 84.1 |
| C-C | [CH2]NC(=O)NC + [CH]=O | 78.0 |
| C-H | [CH2]NC(=O)NCC=O + [H] | 93.9 |
| N-H | C[N]C(=O)NCC=O + [H] | 101.9 |
| N-H | CNC(=O)[N]CC=O + [H] | 103.6 |
| C-H | CNC(=O)N[CH]C=O + [H] | 78.2 |
| C-H | CNC(=O)NC[C]=O + [H] | 90.7 |